# Proton affinities (computed, gas phase, 298.15 K, from a machine-learned potential, ±0.5 kcal/mol)

## FC(F)(F)C1COC(Br)C1

ion formed	atom	proton affinity (kcal/mol)
FC(F)(F)C1C[OH+]C(Br)C1	O	179.2

## FC(F)(F)C1COC(C2CC2)C1

ion formed	atom	proton affinity (kcal/mol)
FC(F)(F)C1C[OH+]C(C2CC2)C1	O	196.7

## FC(F)(F)C1COC(Cc2ccccc2)C1

ion formed	atom	proton affinity (kcal/mol)
FC(F)(F)C1C[OH+]C(Cc2ccccc2)C1	O	199.3

## FC(F)(F)C1COC(S)C1

ion formed	atom	proton affinity (kcal/mol)
FC(F)(F)C1COC([SH2+])C1	S	188.9
FC(F)(F)C1C[OH+]C(S)C1	O	188.7

## FC1CC(C2CC2)CO1

ion formed	atom	proton affinity (kcal/mol)
FC1CC(C2CC2)C[OH+]1	O	188.3

## FC1CC(Cl)CO1

ion formed	atom	proton affinity (kcal/mol)
FC1CC(Cl)C[OH+]1	O	181.1

## FC1CCOC1

ion formed	atom	proton affinity (kcal/mol)
FC1CC[OH+]C1	O	191.9

## FC1COC(C2CC2)C1

ion formed	atom	proton affinity (kcal/mol)
FC1C[OH+]C(C2CC2)C1	O	200.0